# Calculated enthalpies of isomers (gas phase, 298.15 K, from a machine-learned potential, ±1.1 kJ/mol)

## C12H18N2O2

isomer	enthalpy above the lowest of these (kJ/mol)
CO/C(Cc1ccc(OC)cc1)=N/CCN	0
CO/C(Cc1ccc(OC)cc1)=N\CCN	20

## C13H24N2

isomer	enthalpy above the lowest of these (kJ/mol)
C1CC[C@H]2C[C@H]3NCC[C@H]3CC[C@@H]2NC1	0
C1CC[C@H]2C[C@H]3NCC[C@H]3CC[C@H]2NC1	10
C1CC[C@H]2C[C@H]3NCC[C@@H]3CC[C@H]2NC1	13
C1CC[C@H]2C[C@@H]3NCC[C@H]3CC[C@H]2NC1	14

## C11H22FN5O2

isomer	enthalpy above the lowest of these (kJ/mol)
CN[C@]12C[C@H](NN)COC[C@@H]1C[C@H](C(N)=O)N[C@H]2F	0
CN[C@]12C[C@H](NN)COC[C@H]1C[C@H](C(N)=O)N[C@@H]2F	7
CN[C@]12C[C@H](NN)COC[C@@H]1C[C@H](C(N)=O)N[C@@H]2F	9
CN[C@]12C[C@H](NN)COC[C@H]1C[C@@H](C(N)=O)N[C@H]2F	20